# Electron affinities of radicals, computed (isolated molecules, 298.15 K, ±0.5 kcal/mol)

radical: anion, electron affinity (kcal/mol)
- OCCC1=CN=C[N]1: OCCc1cnc[n-]1, 68.4